**Enthalpies of isomers (calculated, gas phase, 298.15 K)**

**C7H8N2 (±0.4 kcal/mol)**

{"isomer": "Cc1ccc(CC#N)[nH]1", "relative_enthalpy_kcal_per_mol": 0.0}
{"isomer": "c1cc(C2CC2)ncn1", "relative_enthalpy_kcal_per_mol": 13.6}

**C7H8S (±0.18 kcal/mol)**

{"isomer": "C#C/C(=C\\S)C1CC1", "relative_enthalpy_kcal_per_mol": 0.0}
{"isomer": "C#C/C(=C/S)C1CC1", "relative_enthalpy_kcal_per_mol": 1.3}

**C7H12O (±0.18 kcal/mol)**

{"isomer": "CCC/C=C/CC=O", "relative_enthalpy_kcal_per_mol": 0.0}
{"isomer": "CCC/C=C\\CC=O", "relative_enthalpy_kcal_per_mol": 0.9}

**C9H18N2O (±0.2 kcal/mol)**

{"isomer": "CN[C@@H]1CCC[C@H](NC(C)=O)C1", "relative_enthalpy_kcal_per_mol": 0.0}
{"isomer": "CN[C@@H]1CCC[C@@H](NC(C)=O)C1", "relative_enthalpy_kcal_per_mol": 1.2}